## Enthalpies of isomers, computed (gas phase, 298.15 K)

### C13H12O (±0.6 kcal/mol)

| isomer | relative enthalpy (kcal/mol) |
| --- | --- |
| C#CCC=C=Cc1ccc(OC)cc1 | 66.1 |
| C/C(=C\c1ccccc1)c1ccco1 | 0.0 |
| CC#CCC(=C=O)c1ccc(C)cc1 | 32.7 |
| C#C/C=C/C(=O)CCc1ccccc1 | 31.1 |
| CC#C/C=C/C(=O)Cc1ccccc1 | 26.9 |

### C11H15ClN4OS (±0.3 kcal/mol)

| isomer | relative enthalpy (kcal/mol) |
| --- | --- |
| Nc1cnnc(Cl)c1CN[C@]12CC[C@H]1OCSC2 | 0.0 |
| Nc1cnnc(Cl)c1CN[C@]12CC[C@@H]1OCSC2 | 6.9 |

### C15H22N4O2 (±0.9 kcal/mol)

| isomer | relative enthalpy (kcal/mol) |
| --- | --- |
| O=C(O[C@H]1C[C@H]2CCCC[C@H]2N1)[C@@H]1CCCc2n[nH]nc21 | 0.0 |
| CC[C@]1(CCC(=O)Oc2ncncn2)CC[C@H]2NC[C@H]2C1 | 17.5 |

### C4H8N2O3 (±0.19 kcal/mol)

| isomer | relative enthalpy (kcal/mol) |
| --- | --- |
| NC(=O)C/C(CO)=N\O | 0.6 |
| NC(=O)C/C(CO)=N/O | 0.0 |

### C7H9F3O2S (±0.6 kcal/mol)

| isomer | relative enthalpy (kcal/mol) |
| --- | --- |
| CS(=O)(=O)[C@H]1CCC=C1C(F)(F)F | 0.0 |
| C=CO[C@H](/C=C/C(F)(F)F)[S@@](C)=O | 39.6 |

### C16H23ClN6S (±0.3 kcal/mol)

| isomer | relative enthalpy (kcal/mol) |
| --- | --- |
| CN(C#C[C@]12NCCC[C@H]1NC[C@@H]1CCCN[C@H]12)c1nsc(Cl)n1 | 0.0 |
| CN(C#C[C@]12NCCC[C@H]1NC[C@H]1CCCN[C@H]12)c1nsc(Cl)n1 | 10.9 |
| CN(C#C[C@]12NCCC[C@@H]1NC[C@H]1CCCN[C@H]12)c1nsc(Cl)n1 | 2.1 |
| CN(C#C[C@]12NCCC[C@H]1NC[C@H]1CCCN[C@@H]12)c1nsc(Cl)n1 | 9.3 |